A distorted molecule, calculated forces (eV/Å, ±0.009) and positions (Å). Atoms in the order of the SMILES, hydrogens last

## O=C(CCCl)OC(=O)COc1ccccc1

Energy above the relaxed shape: 0.530 eV

O1: force (2.518, 0.317, 0.022); at (-1.973, -2.050, 0.894)
C2: force (-2.264, 0.498, 0.579); at (-0.760, -1.871, 0.811)
C3: force (0.174, 0.190, -1.816); at (0.143, -2.375, -0.234)
C4: force (1.035, 0.211, 0.359); at (-0.640, -3.264, -1.226)
Cl5: force (-0.194, 0.066, 0.269); at (0.483, -3.851, -2.505)
O6: force (-0.781, -0.728, -0.417); at (-0.052, -1.099, 1.727)
C7: force (1.605, 1.612, 3.646); at (-0.783, -0.182, 2.418)
O8: force (-0.991, -0.818, -3.019); at (-0.508, 0.039, 3.606)
C9: force (0.403, -1.256, -1.663); at (-1.677, 0.749, 1.630)
O10: force (-1.888, -0.821, 1.278); at (-1.319, 0.762, 0.236)
C11: force (0.008, -0.093, -0.307); at (-0.199, 1.379, -0.138)
C12: force (1.896, 0.686, -1.271); at (0.015, 1.324, -1.501)
C13: force (-0.090, 0.532, 2.263); at (1.183, 1.889, -2.029)
C14: force (0.329, -0.441, -0.865); at (2.091, 2.544, -1.148)
C15: force (-2.334, -0.895, -0.516); at (1.864, 2.558, 0.207)
C16: force (1.514, 0.716, -0.247); at (0.676, 1.973, 0.720)
H17: force (0.216, 0.056, 0.041); at (0.950, -2.940, 0.219)
H18: force (-0.511, -1.158, 0.873); at (0.590, -1.481, -0.794)
H19: force (-0.049, 0.040, -0.084); at (-1.059, -4.133, -0.729)
H20: force (-0.395, 0.125, -0.106); at (-1.398, -2.696, -1.729)
H21: force (0.113, 0.900, 0.635); at (-1.649, 1.726, 2.032)
H22: force (-0.571, -0.037, 0.012); at (-2.668, 0.345, 1.655)
H23: force (-0.582, -0.242, -0.010); at (-0.647, 0.828, -2.175)
H24: force (0.101, -0.127, -1.049); at (1.391, 1.875, -3.060)
H25: force (-0.417, -0.061, -0.058); at (3.025, 2.968, -1.524)
H26: force (1.265, 0.691, 0.891); at (2.467, 3.059, 0.888)
H27: force (-0.108, 0.042, 0.563); at (0.510, 1.984, 1.772)